Conformers, calculated (gas phase, atoms numbered as in the SMILES, hydrogens last, from a machine-learned potential, ±0.4 kJ/mol)

CN([C@@H]1CCS[C@@H]2CCC[C@@H](N)[C@H]2CC1)[C@H]1CCCNC1:

conformer: shape, relative energy (kJ/mol)
- 1: C1-N2-C3-C4 59°; C10-C11-N12-H38 61°; C1-N2-C16-C17 81°, 0.0
- 2: C1-N2-C3-C4 58°; C10-C11-N12-H38 -72°; C1-N2-C16-C17 80°, 1.3
- 3: C1-N2-C3-C4 67°; C10-C11-N12-H38 -61°; C1-N2-C16-C17 163°, 2.5
- 4: C1-N2-C3-C4 63°; C10-C11-N12-H38 54°; C1-N2-C16-C17 67°, 2.8
- 5: C1-N2-C3-C4 -158°; C10-C11-N12-H38 -180°; C1-N2-C16-C17 -40°, 3.6

CN([C@@H]1CCS[C@@H]2CCC[C@H](N)[C@@H]2CC1)[C@H]1CCCNC1:

- 1: C1-N2-C3-C4 64°; C10-C11-N12-H38 54°; C1-N2-C16-C17 178°, 0.0
- 2: C1-N2-C3-C4 71°; C10-C11-N12-H38 56°; C1-N2-C16-C17 -68°, 6.3
- 3: C1-N2-C3-C4 89°; C10-C11-N12-H38 176°; C1-N2-C16-C17 -56°, 8.1
- 4: C1-N2-C3-C4 80°; C10-C11-N12-H38 172°; C1-N2-C16-C17 83°, 9.7
- 5: C1-N2-C3-C4 -169°; C10-C11-N12-H38 -48°; C1-N2-C16-C17 -58°, 10.8

CN([C@@H]1CCS[C@@H]2CCC[C@H](N)[C@H]2CC1)[C@@H]1CCCNC1:

- 1: C1-N2-C3-C4 -177°; C10-C11-N12-H38 64°; C1-N2-C16-C17 53°; S6 on C7 equatorial; N12 on C11 equatorial; C14 on C13 equatorial; N2 on C16 equatorial, 0.0
- 2: C1-N2-C3-C4 64°; C10-C11-N12-H38 178°; C1-N2-C16-C17 -47°, 17.8
- 3: C1-N2-C3-C4 71°; C10-C11-N12-H38 67°; C1-N2-C16-C17 -73°, 19.5
- 4: C1-N2-C3-C4 84°; C10-C11-N12-H38 -176°; C1-N2-C16-C17 -155°, 21.6
- 5: C1-N2-C3-C4 65°; C10-C11-N12-H38 58°; C1-N2-C16-C17 -47°, 22.6

CN(C1CCSCC1)[C@@H]1CCC[C@@]23COCC[C@@H]2C[C@@H]13:

- 1: C1-N2-C3-C4 40°; C1-N2-C9-C10 -80°, 0.0
- 2: C1-N2-C3-C4 63°; C1-N2-C9-C10 -174°, 1.0
- 3: C1-N2-C3-C4 -169°; C1-N2-C9-C10 63°, 7.0
- 4: C1-N2-C3-C4 -53°; C1-N2-C9-C10 -88°, 16.0

CN([C@@H]1CCC[C@H]2CCCN[C@@H]21)[C@H]1CCc2snnc21:

- 1: C1-N2-C3-C4 19°; C1-N2-C13-C14 -60°; N2 on C3 axial; C8 on C7 equatorial; N11 on C12 equatorial; C6 on C7 equatorial; C3 on C12 equatorial, 0.0
- 2: C1-N2-C3-C4 64°; C1-N2-C13-C14 -85°; N2 on C3 axial; C8 on C7 equatorial; N11 on C12 equatorial; C6 on C7 equatorial; C3 on C12 equatorial; hydrogen bond N11-H···N19 2.14 Å, 2.6
- 3: C1-N2-C3-C4 40°; C1-N2-C13-C14 79°; N2 on C3 axial; C8 on C7 equatorial; N11 on C12 equatorial; C6 on C7 equatorial; C3 on C12 equatorial, 3.8
- 4: C1-N2-C3-C4 98°; C1-N2-C13-C14 81°; N2 on C3 axial; C8 on C7 equatorial; N11 on C12 equatorial; C6 on C7 equatorial; C3 on C12 equatorial, 13.5
- 5: C1-N2-C3-C4 -57°; C1-N2-C13-C14 -59°, 26.3

CN([C@@H]1CCc2snnc21)[C@@H]1CCC[C@@H]2CCCN[C@@H]21:

- 1: C1-N2-C3-C4 -71°; C1-N2-C11-C12 57°; N2 on C11 equatorial; C16 on C15 equatorial; N19 on C20 axial; C14 on C15 axial; C11 on C20 equatorial, 0.0
- 2: C1-N2-C3-C4 48°; C1-N2-C11-C12 50°; N2 on C11 equatorial; C16 on C15 equatorial; N19 on C20 axial; C14 on C15 axial; C11 on C20 equatorial, 1.5
- 3: C1-N2-C3-C4 51°; C1-N2-C11-C12 158°; N2 on C11 equatorial; C16 on C15 equatorial; N19 on C20 axial; C14 on C15 axial; C11 on C20 equatorial, 8.9
- 4: C1-N2-C3-C4 -80°; C1-N2-C11-C12 148°; N2 on C11 equatorial; C16 on C15 equatorial; N19 on C20 axial; C14 on C15 axial; C11 on C20 equatorial, 9.4
- 5: C1-N2-C3-C4 47°; C1-N2-C11-C12 -76°; N2 on C11 equatorial; C16 on C15 equatorial; N19 on C20 axial; C14 on C15 axial; C11 on C20 equatorial, 9.5